Enthalpies of isomers (calculated, isolated molecules, 298.15 K):

C7H11NO (±0.008 eV):

| isomer | enthalpy above the lowest of these (eV) |
| --- | --- |
| OC/C=C\C=N/C1CC1 | 0.261 |
| OC/C=C/C=N\C1CC1 | 0.151 |
| OC/C=C\C=N\C1CC1 | 0.030 |
| OC/C=C/C=N/C1CC1 | 0.000 |

C5H10BrN (±0.007 eV):

| isomer | enthalpy above the lowest of these (eV) |
| --- | --- |
| N[C@H]1CC[C@@H](Br)C1 | 0.042 |
| N[C@H]1CC[C@H](Br)C1 | 0.000 |

C9H12O2 (±0.009 eV):

| isomer | enthalpy above the lowest of these (eV) |
| --- | --- |
| C#C[C@H](O)/C=C\C(=O)C(C)C | 0.000 |
| C#C[C@H](O)/C=C/C(=O)C(C)C | 0.000 |

C14H17NO3 (±0.03 eV):

| isomer | enthalpy above the lowest of these (eV) |
| --- | --- |
| C=C[C@H](O/C=C\NC(C)=O)c1ccc(OC)cc1 | 1.417 |
| Nc1ccc(CC(=O)OC(=O)CC2CCC2)cc1 | 0.000 |